Relaxed molecules, calculated positions (Å). Atoms in the order of the SMILES, hydrogens last

# CC/C=C\N(C)CCOC

27
CC/C=C\N(C)CCOC
C 2.701 -1.108 2.314
C 1.995 -0.761 1.007
C 2.203 0.676 0.637
C 1.290 1.502 0.106
N -0.011 1.161 -0.290
C -0.823 2.313 -0.649
C -0.136 0.060 -1.239
C -1.258 -0.899 -0.915
O -2.504 -0.262 -1.093
C -3.570 -1.123 -0.767
H 3.773 -0.928 2.231
H 2.555 -2.154 2.578
H 2.323 -0.493 3.129
H 0.925 -0.952 1.104
H 2.361 -1.427 0.219
H 3.171 1.107 0.864
H 1.543 2.551 -0.015
H -0.807 3.037 0.162
H -1.848 1.992 -0.810
H -0.459 2.800 -1.564
H -0.290 0.452 -2.253
H 0.795 -0.502 -1.247
H -1.191 -1.773 -1.578
H -1.162 -1.244 0.121
H -4.493 -0.571 -0.914
H -3.571 -2.009 -1.410
H -3.507 -1.448 0.276

# COC(=O)/C=C\C=N\C1CCC1

25
COC(=O)/C=C\C=N\C1CCC1
C -1.932 3.335 3.584
O -0.612 3.103 3.083
C -0.535 2.146 2.142
O -1.498 1.533 1.747
C 0.868 1.987 1.704
C 1.297 1.112 0.780
C 0.490 0.157 0.027
N 1.081 -0.605 -0.812
C 0.254 -1.533 -1.539
C 0.444 -1.574 -3.070
C 0.302 -3.109 -2.997
C 0.687 -3.014 -1.506
H -2.339 2.423 4.012
H -2.585 3.673 2.783
H -1.825 4.102 4.342
H 1.577 2.642 2.188
H 2.353 1.085 0.544
H -0.584 0.128 0.202
H -0.807 -1.434 -1.281
H -0.256 -1.008 -3.681
H 1.464 -1.283 -3.314
H -0.734 -3.421 -3.123
H 0.933 -3.708 -3.648
H 0.194 -3.669 -0.790
H 1.766 -3.070 -1.374

# FC(F)(F)C1=C[C@@H](S)C1

14
FC(F)(F)C1=C[C@@H](S)C1
F -1.874 -2.127 0.474
C -1.803 -0.793 0.568
F -1.942 -0.487 1.865
F -2.853 -0.285 -0.081
C -0.522 -0.280 0.024
C -0.231 0.558 -0.976
C 1.259 0.408 -0.778
S 2.218 1.894 -0.433
C 0.913 -0.552 0.411
H -0.820 1.133 -1.675
H 1.776 -0.087 -1.600
H 1.408 2.361 0.525
H 1.216 -0.165 1.382
H 1.254 -1.580 0.296